## Calculated conformers (gas phase, atoms numbered as in the SMILES, hydrogens last, ±0.1 kcal/mol)

### CN(C)c1ccc2cccc(C=O)c2c1

conformer: shape | relative energy (kcal/mol)
1: C1-N2-C4-C5 24°; C10-C11-C12-O13 179° | 0.00
2: C1-N2-C4-C5 178°; C10-C11-C12-O13 -180° | 0.13
3: C1-N2-C4-C5 171°; C10-C11-C12-O13 -1° | 2.72
4: C1-N2-C4-C5 -177°; C10-C11-C12-O13 3° | 2.75

### C=C(/C=C/c1cccs1)CC(=O)O

1: C1-C2-C3-C4 -180°; C3-C4-C5-C6 -179°; C1-C2-C10-C11 112°; C2-C10-C11-O12 116°; C10-C11-O13-H23 179° | 0.00
2: C1-C2-C3-C4 179°; C3-C4-C5-C6 180°; C1-C2-C10-C11 110°; C2-C10-C11-O12 -37°; C10-C11-O13-H23 177° | 0.68
3: C1-C2-C3-C4 179°; C3-C4-C5-C6 1°; C1-C2-C10-C11 113°; C2-C10-C11-O12 120°; C10-C11-O13-H23 180° | 1.29
4: C1-C2-C3-C4 -179°; C3-C4-C5-C6 178°; C1-C2-C10-C11 -6°; C2-C10-C11-O12 89°; C10-C11-O13-H23 179° | 1.32

### C=C(/C=C\c1cccs1)CC(=O)O

1: C1-C2-C3-C4 171°; C3-C4-C5-C6 -59°; C1-C2-C10-C11 121°; C2-C10-C11-O12 -21°; C10-C11-O13-H23 179° | 0.00
2: C1-C2-C3-C4 125°; C3-C4-C5-C6 -27°; C1-C2-C10-C11 110°; C2-C10-C11-O12 0°; C10-C11-O13-H23 -180° | 0.43
3: C1-C2-C3-C4 152°; C3-C4-C5-C6 -43°; C1-C2-C10-C11 125°; C2-C10-C11-O12 133°; C10-C11-O13-H23 -179° | 1.24
4: C1-C2-C3-C4 57°; C3-C4-C5-C6 13°; C1-C2-C10-C11 113°; C2-C10-C11-O12 0°; C10-C11-O13-H23 180° | 1.27
5: C1-C2-C3-C4 -159°; C3-C4-C5-C6 -108°; C1-C2-C10-C11 -114°; C2-C10-C11-O12 -156°; C10-C11-O13-H23 178° | 1.64